Conformers (calculated, isolated molecules, atoms numbered as in the SMILES, hydrogens last, ±0.1 kcal/mol):

CC(C)C[Si@](C)(C/N=C/c1nncs1)n1ccnc1

{"conformer": "1", "shape": "C1-C2-C4-Si5 156°; C2-C4-Si5-C6 -68°; C4-Si5-C7-N8 -56°; Si5-C7-N8-C9 109°; N8-C9-C10-N11 -180°", "delta_e_kcal_per_mol": 0.00}
{"conformer": "2", "shape": "C1-C2-C4-Si5 65°; C2-C4-Si5-C6 165°; C4-Si5-C7-N8 176°; Si5-C7-N8-C9 -105°; N8-C9-C10-N11 -180°", "delta_e_kcal_per_mol": 0.06}
{"conformer": "3", "shape": "C1-C2-C4-Si5 64°; C2-C4-Si5-C6 40°; C4-Si5-C7-N8 -47°; Si5-C7-N8-C9 113°; N8-C9-C10-N11 179°", "delta_e_kcal_per_mol": 0.17}
{"conformer": "4", "shape": "C1-C2-C4-Si5 -52°; C2-C4-Si5-C6 -46°; C4-Si5-C7-N8 -163°; Si5-C7-N8-C9 107°; N8-C9-C10-N11 -174°", "delta_e_kcal_per_mol": 0.34}
{"conformer": "5", "shape": "C1-C2-C4-Si5 56°; C2-C4-Si5-C6 -83°; C4-Si5-C7-N8 58°; Si5-C7-N8-C9 108°; N8-C9-C10-N11 179°", "delta_e_kcal_per_mol": 0.68}

CC(C)C[Si@](C)(C/N=C\c1nncs1)n1ccnc1

{"conformer": "1", "shape": "C1-C2-C4-Si5 -170°; C2-C4-Si5-C6 137°; C4-Si5-C7-N8 -89°; Si5-C7-N8-C9 -81°; N8-C9-C10-N11 -7°", "delta_e_kcal_per_mol": 0.00}
{"conformer": "2", "shape": "C1-C2-C4-Si5 172°; C2-C4-Si5-C6 -45°; C4-Si5-C7-N8 45°; Si5-C7-N8-C9 -97°; N8-C9-C10-N11 15°", "delta_e_kcal_per_mol": 0.44}
{"conformer": "3", "shape": "C1-C2-C4-Si5 -66°; C2-C4-Si5-C6 -169°; C4-Si5-C7-N8 158°; Si5-C7-N8-C9 -91°; N8-C9-C10-N11 14°", "delta_e_kcal_per_mol": 0.88}
{"conformer": "4", "shape": "C1-C2-C4-Si5 57°; C2-C4-Si5-C6 175°; C4-Si5-C7-N8 168°; Si5-C7-N8-C9 -95°; N8-C9-C10-N11 16°", "delta_e_kcal_per_mol": 1.87}

CC(C)C[Si@](C)(CO)c1cccc(C[C@H]2CSC[C@@H]2C(=O)O)c1

{"conformer": "1", "shape": "C1-C2-C4-Si5 154°; C2-C4-Si5-C6 162°; C4-Si5-C7-O8 -176°; Si5-C7-O8-H38 90°; C4-Si5-C9-C10 14°; hydrogen bond O8-H···O21 1.96 Å", "delta_e_kcal_per_mol": 0.00}
{"conformer": "2", "shape": "C1-C2-C4-Si5 -64°; C2-C4-Si5-C6 -48°; C4-Si5-C7-O8 -58°; Si5-C7-O8-H38 -169°; C4-Si5-C9-C10 -137°", "delta_e_kcal_per_mol": 1.36}
{"conformer": "3", "shape": "C1-C2-C4-Si5 62°; C2-C4-Si5-C6 36°; C4-Si5-C7-O8 -64°; Si5-C7-O8-H38 -55°; C4-Si5-C9-C10 -148°", "delta_e_kcal_per_mol": 2.22}
{"conformer": "4", "shape": "C1-C2-C4-Si5 58°; C2-C4-Si5-C6 -84°; C4-Si5-C7-O8 -175°; Si5-C7-O8-H38 53°; C4-Si5-C9-C10 -134°", "delta_e_kcal_per_mol": 2.33}
{"conformer": "5", "shape": "C1-C2-C4-Si5 178°; C2-C4-Si5-C6 -159°; C4-Si5-C7-O8 171°; Si5-C7-O8-H38 -56°; C4-Si5-C9-C10 135°", "delta_e_kcal_per_mol": 2.34}

CC(C)C[Si@](C)(CO)c1cccc(C[C@@H]2CSC[C@H]2C(=O)O)c1

{"conformer": "1", "shape": "C1-C2-C4-Si5 49°; C2-C4-Si5-C6 50°; C4-Si5-C7-O8 -39°; Si5-C7-O8-H38 -142°; C4-Si5-C9-C10 -94°; hydrogen bond O8-H···O21 2.03 Å", "delta_e_kcal_per_mol": 0.00}
{"conformer": "2", "shape": "C1-C2-C4-Si5 65°; C2-C4-Si5-C6 -82°; C4-Si5-C7-O8 -51°; Si5-C7-O8-H38 178°; C4-Si5-C9-C10 -99°", "delta_e_kcal_per_mol": 0.24}
{"conformer": "3", "shape": "C1-C2-C4-Si5 -176°; C2-C4-Si5-C6 43°; C4-Si5-C7-O8 -166°; Si5-C7-O8-H38 52°; C4-Si5-C9-C10 28°", "delta_e_kcal_per_mol": 1.61}
{"conformer": "4", "shape": "C1-C2-C4-Si5 174°; C2-C4-Si5-C6 81°; C4-Si5-C7-O8 69°; Si5-C7-O8-H38 177°; C4-Si5-C9-C10 -130°", "delta_e_kcal_per_mol": 1.62}
{"conformer": "5", "shape": "C1-C2-C4-Si5 -67°; C2-C4-Si5-C6 -168°; C4-Si5-C7-O8 47°; Si5-C7-O8-H38 175°; C4-Si5-C9-C10 -112°", "delta_e_kcal_per_mol": 1.90}